Effects of one substituent, calculated (gas phase, 298.15 K, machine-learned potential, ±2 kJ/mol)

Bond dissociation enthalpy:

substituent	molecule	product	bond dissociation enthalpy (kJ/mol)
ethyl	CCCNC(=O)C(N)Cl	CC[CH]NC(=O)C(N)Cl + [H]	393
benzyl	NC(Cl)C(=O)NCCc1ccccc1	NC(Cl)C(=O)N[CH]Cc1ccccc1 + [H]	394
carboxy	NC(Cl)C(=O)NCC(=O)O	NC(Cl)C(=O)N[CH]C(=O)O + [H]	355
bromo	NC(Cl)C(=O)NCBr	NC(Cl)C(=O)N[CH]Br + [H]	400
nitro	NC(Cl)C(=O)NC[N+](=O)[O-]	NC(Cl)C(=O)N[CH][N+](=O)[O-] + [H]	370
methoxy	COCNC(=O)C(N)Cl	CO[CH]NC(=O)C(N)Cl + [H]	396
isopropyl	CC(C)CNC(=O)C(N)Cl	CC(C)[CH]NC(=O)C(N)Cl + [H]	396
aminomethyl	NCCNC(=O)C(N)Cl	NC[CH]NC(=O)C(N)Cl + [H]	396
methyl	CCNC(=O)C(N)Cl	C[CH]NC(=O)C(N)Cl + [H]	389
4-(trifluoromethyl)phenyl	NC(Cl)C(=O)NCc1ccc(C(F)(F)F)cc1	NC(Cl)C(=O)N[CH]c1ccc(C(F)(F)F)cc1 + [H]	347
cyano	N#CCNC(=O)C(N)Cl	N#C[CH]NC(=O)C(N)Cl + [H]	357
hydroxymethyl	NC(Cl)C(=O)NCCO	NC(Cl)C(=O)N[CH]CO + [H]	396
trifluoromethyl	NC(Cl)C(=O)NCC(F)(F)F	NC(Cl)C(=O)N[CH]C(F)(F)F + [H]	398
dimethylamino	CN(C)CNC(=O)C(N)Cl	CN(C)[CH]NC(=O)C(N)Cl + [H]	394
chloro	NC(Cl)C(=O)NCCl	NC(Cl)C(=O)N[CH]Cl + [H]	397
mercapto	NC(Cl)C(=O)NCS	NC(Cl)C(=O)N[CH]S + [H]	385
carbamoyl	NC(=O)CNC(=O)C(N)Cl	NC(=O)[CH]NC(=O)C(N)Cl + [H]	357
hydroxy	NC(Cl)C(=O)NCO	NC(Cl)C(=O)N[CH]O + [H]	402
phenyl	NC(Cl)C(=O)NCc1ccccc1	NC(Cl)C(=O)N[CH]c1ccccc1 + [H]	359
allyl	C=CCCNC(=O)C(N)Cl	C=CC[CH]NC(=O)C(N)Cl + [H]	395

substituent	molecule	product	bond dissociation enthalpy (kJ/mol)
dimethylamino	CC(=O)Nc1cccc(N(C)C)c1	CC(=O)Nc1[c]c(N(C)C)ccc1 + [H]	466
tert-butyl	CC(=O)Nc1cccc(C(C)(C)C)c1	CC(=O)Nc1[c]c(C(C)(C)C)ccc1 + [H]	467
trifluoromethyl	CC(=O)Nc1cccc(C(F)(F)F)c1	CC(=O)Nc1[c]c(C(F)(F)F)ccc1 + [H]	479
carbamoyl	CC(=O)Nc1cccc(C(N)=O)c1	CC(=O)Nc1[c]c(C(N)=O)ccc1 + [H]	461
cyclopropyl	CC(=O)Nc1cccc(C2CC2)c1	CC(=O)Nc1[c]c(C2CC2)ccc1 + [H]	470
ethynyl	C#Cc1cccc(NC(C)=O)c1	C#Cc1[c]c(NC(C)=O)ccc1 + [H]	478
carboxy	CC(=O)Nc1cccc(C(=O)O)c1	CC(=O)Nc1[c]c(C(=O)O)ccc1 + [H]	479
methylsulfonyl	CC(=O)Nc1cccc(S(C)(=O)=O)c1	CC(=O)Nc1[c]c(S(C)(=O)=O)ccc1 + [H]	478
bromo	CC(=O)Nc1cccc(Br)c1	CC(=O)Nc1[c]c(Br)ccc1 + [H]	478
aminomethyl	CC(=O)Nc1cccc(CN)c1	CC(=O)Nc1[c]c(CN)ccc1 + [H]	472
acetoxy	CC(=O)Nc1cccc(OC(C)=O)c1	CC(=O)Nc1[c]c(OC(C)=O)ccc1 + [H]	474
amino	CC(=O)Nc1cccc(N)c1	CC(=O)Nc1[c]c(N)ccc1 + [H]	476
methoxycarbonyl	COC(=O)c1cccc(NC(C)=O)c1	COC(=O)c1[c]c(NC(C)=O)ccc1 + [H]	478
cyano	CC(=O)Nc1cccc(C#N)c1	CC(=O)Nc1[c]c(C#N)ccc1 + [H]	480
ethyl	CCc1cccc(NC(C)=O)c1	CCc1[c]c(NC(C)=O)ccc1 + [H]	473
mercapto	CC(=O)Nc1cccc(S)c1	CC(=O)Nc1[c]c(S)ccc1 + [H]	473
chloro	CC(=O)Nc1cccc(Cl)c1	CC(=O)Nc1[c]c(Cl)ccc1 + [H]	480
nitro	CC(=O)Nc1cccc([N+](=O)[O-])c1	CC(=O)Nc1[c]c([N+](=O)[O-])ccc1 + [H]	485
acetyl	CC(=O)Nc1cccc(C(C)=O)c1	CC(=O)Nc1[c]c(C(C)=O)ccc1 + [H]	470
vinyl	C=Cc1cccc(NC(C)=O)c1	C=Cc1[c]c(NC(C)=O)ccc1 + [H]	471

Deprotonation enthalpy:

substituent	molecule	product	deprotonation enthalpy (kJ/mol)
carboxy	NC(=O)C(N)C(=O)NCC(=O)O	NC(=O)C(N)C(=O)N[CH-]C(=O)O	1476
methoxycarbonyl	COC(=O)CNC(=O)C(N)C(N)=O	COC(=O)[CH-]NC(=O)C(N)C(N)=O	1488
nitro	NC(=O)C(N)C(=O)NC[N+](=O)[O-]	NC(=O)C(N)C(=O)N[CH-][N+](=O)[O-]	1436
formyl	NC(=O)C(N)C(=O)NCC=O	NC(=O)C(N)C(=O)N[CH-]C=O	1450
acetyl	CC(=O)CNC(=O)C(N)C(N)=O	CC(=O)[CH-]NC(=O)C(N)C(N)=O	1462
cyano	N#CCNC(=O)C(N)C(N)=O	N#C[CH-]NC(=O)C(N)C(N)=O	1496
carbamoyl	NC(=O)CNC(=O)C(N)C(N)=O	NC(=O)[CH-]NC(=O)C(N)C(N)=O	1501
methylsulfonyl	CS(=O)(=O)CNC(=O)C(N)C(N)=O	CS(=O)(=O)[CH-]NC(=O)C(N)C(N)=O	1496